Calculated conformers (gas phase, atoms numbered as in the SMILES, hydrogens last, from a machine-learned potential, ±0.1 kcal/mol)

O=C(O)c1cc(NC(F)F)no1:

conformer	shape	energy above the lowest (kcal/mol)
1	O1-C2-O3-H13 0°; O1-C2-C4-C5 -1°; C5-C6-N7-C8 170°; C6-N7-C8-F9 164°	0.00
2	O1-C2-O3-H13 0°; O1-C2-C4-C5 0°; C5-C6-N7-C8 35°; C6-N7-C8-F9 -66°	0.07
3	O1-C2-O3-H13 0°; O1-C2-C4-C5 -179°; C5-C6-N7-C8 -35°; C6-N7-C8-F9 -51°	0.31
4	O1-C2-O3-H13 0°; O1-C2-C4-C5 -179°; C5-C6-N7-C8 -36°; C6-N7-C8-F9 -72°	1.01
5	O1-C2-O3-H13 0°; O1-C2-C4-C5 1°; C5-C6-N7-C8 -39°; C6-N7-C8-F9 -168°	1.47

O=C(O)c1cc(O)cc2c1c(OC(F)(F)F)cc1nscc12:

conformer	shape	energy above the lowest (kcal/mol)
1	O1-C2-O3-H23 5°; O1-C2-C4-C5 62°; C5-C6-O7-H25 -1°; C10-C11-O12-C13 -146°; C11-O12-C13-F14 -77°	0.00
2	O1-C2-O3-H23 5°; O1-C2-C4-C5 68°; C5-C6-O7-H25 0°; C10-C11-O12-C13 -135°; C11-O12-C13-F14 -77°	0.01
3	O1-C2-O3-H23 -5°; O1-C2-C4-C5 -69°; C5-C6-O7-H25 1°; C10-C11-O12-C13 -107°; C11-O12-C13-F14 51°	0.05
4	O1-C2-O3-H23 3°; O1-C2-C4-C5 98°; C5-C6-O7-H25 0°; C10-C11-O12-C13 144°; C11-O12-C13-F14 -166°	0.45
5	O1-C2-O3-H23 -179°; O1-C2-C4-C5 -73°; C5-C6-O7-H25 2°; C10-C11-O12-C13 -110°; C11-O12-C13-F14 170°	3.81